## Computed bond dissociation enthalpy by substituent (gas phase, 298.15 K, ±0.7 kcal/mol)

| substituent | molecule | product | bond dissociation enthalpy (kcal/mol) |
| --- | --- | --- | --- |
| tert-butyl | CN(C)CNS(=O)(=O)c1cccc(C(C)(C)C)c1 | CN(C)CNS(=O)(=O)c1[c]c(C(C)(C)C)ccc1 + [H] | 112.4 |
| methylthio | CSc1cccc(S(=O)(=O)NCN(C)C)c1 | CSc1[c]c(S(=O)(=O)NCN(C)C)ccc1 + [H] | 113.4 |
| cyano | CN(C)CNS(=O)(=O)c1cccc(C#N)c1 | CN(C)CNS(=O)(=O)c1[c]c(C#N)ccc1 + [H] | 113.5 |
| acetamido | CC(=O)Nc1cccc(S(=O)(=O)NCN(C)C)c1 | CC(=O)Nc1[c]c(S(=O)(=O)NCN(C)C)ccc1 + [H] | 113.7 |
| methyl | Cc1cccc(S(=O)(=O)NCN(C)C)c1 | Cc1[c]c(S(=O)(=O)NCN(C)C)ccc1 + [H] | 113.9 |
| H | CN(C)CNS(=O)(=O)c1ccccc1 | CN(C)CNS(=O)(=O)c1[c]cccc1 + [H] | 114.1 |
| acetoxy | CC(=O)Oc1cccc(S(=O)(=O)NCN(C)C)c1 | CC(=O)Oc1[c]c(S(=O)(=O)NCN(C)C)ccc1 + [H] | 114.1 |
| methoxy | COc1cccc(S(=O)(=O)NCN(C)C)c1 | COc1[c]c(S(=O)(=O)NCN(C)C)ccc1 + [H] | 114.1 |
| hydroxymethyl | CN(C)CNS(=O)(=O)c1cccc(CO)c1 | CN(C)CNS(=O)(=O)c1[c]c(CO)ccc1 + [H] | 114.2 |
| methoxycarbonyl | COC(=O)c1cccc(S(=O)(=O)NCN(C)C)c1 | COC(=O)c1[c]c(S(=O)(=O)NCN(C)C)ccc1 + [H] | 114.8 |
| methylsulfonyl | CN(C)CNS(=O)(=O)c1cccc(S(C)(=O)=O)c1 | CN(C)CNS(=O)(=O)c1[c]c(S(C)(=O)=O)ccc1 + [H] | 115.1 |
| fluoro | CN(C)CNS(=O)(=O)c1cccc(F)c1 | CN(C)CNS(=O)(=O)c1[c]c(F)ccc1 + [H] | 116.7 |